## Conformers, computed (isolated molecules, atoms numbered as in the SMILES, hydrogens last, from a machine-learned potential, ±0.1 kcal/mol)

### C=Cc1ccc(CN)cn1

conformer,shape,ΔE (kcal/mol)
1,C1-C2-C3-C4 -180°; C5-C6-C7-N8 47°; C6-C7-N8-H18 65°,0.00
2,C1-C2-C3-C4 179°; C5-C6-C7-N8 81°; C6-C7-N8-H18 -58°,0.41
3,C1-C2-C3-C4 180°; C5-C6-C7-N8 132°; C6-C7-N8-H18 176°,0.59
4,C1-C2-C3-C4 4°; C5-C6-C7-N8 84°; C6-C7-N8-H18 -60°,1.04
5,C1-C2-C3-C4 -5°; C5-C6-C7-N8 133°; C6-C7-N8-H18 175°,1.32

### C=Cc1ccc(CO)cn1

conformer,shape,ΔE (kcal/mol)
1,C1-C2-C3-C4 180°; C5-C6-C7-O8 54°; C6-C7-O8-H18 57°,0.00
2,C1-C2-C3-C4 179°; C5-C6-C7-O8 -21°; C6-C7-O8-H18 175°,0.82
3,C1-C2-C3-C4 -2°; C5-C6-C7-O8 21°; C6-C7-O8-H18 -174°,1.47

19
C=Cc1ccc(CO)cn1 conformer 1, 0.00 kcal/mol
C -2.1735 1.6991 -2.4750
C -1.8217 1.7779 -1.1897
C -0.8239 0.9036 -0.5578
C -0.5176 1.0605 0.7979
C 0.4166 0.2254 1.3854
C 1.0321 -0.7517 0.6076
C 2.0407 -1.6966 1.1950
O 1.5469 -2.3747 2.3416
C 0.6583 -0.8295 -0.7316
N -0.2375 -0.0348 -1.3135
H -2.9161 2.3648 -2.8885
H -1.7178 0.9638 -3.1218
H -2.2810 2.5168 -0.5444
H -1.0130 1.8303 1.3730
H 0.6645 0.3169 2.4343
H 2.9165 -1.1508 1.5420
H 2.3712 -2.4041 0.4299
H 0.7456 -2.8365 2.0863
H 1.1097 -1.5807 -1.3707

19
C=Cc1ccc(CO)cn1 conformer 2, 0.82 kcal/mol
C 1.3266 -2.6326 2.3605
C 0.4429 -1.6328 2.3181
C 0.2167 -0.7829 1.1412
C -0.7381 0.2326 1.1852
C -0.9469 1.0291 0.0682
C -0.1940 0.7882 -1.0722
C -0.3337 1.6154 -2.3159
O -1.5931 2.2661 -2.2954
C 0.7305 -0.2555 -1.0238
N 0.9456 -1.0223 0.0389
H 1.9330 -2.8634 1.4972
H 1.4484 -3.2258 3.2543
H -0.1636 -1.4070 3.1870
H -1.3098 0.3902 2.0893
H -1.6849 1.8172 0.0712
H -0.2408 0.9683 -3.1924
H 0.4748 2.3523 -2.3575
H -1.6427 2.8477 -3.0545
H 1.3293 -0.4846 -1.8993

19
C=Cc1ccc(CO)cn1 conformer 3, 1.47 kcal/mol
C 0.1683 -1.5272 -3.4339
C -0.5489 -1.6213 -2.3109
C -0.3476 -0.8409 -1.0824
C 0.6780 0.0953 -0.9270
C 0.8002 0.7818 0.2690
C -0.1075 0.5221 1.2908
C -0.0194 1.1925 2.6305
O 0.7337 2.3868 2.5003
C -1.1024 -0.4163 1.0399
N -1.2301 -1.0899 -0.1024
H 0.9928 -0.8362 -3.5410
H -0.0611 -2.1504 -4.2848
H -1.3702 -2.3236 -2.2495
H 1.3732 0.2815 -1.7325
H 1.5790 1.5153 0.4155
H 0.4617 0.5152 3.3432
H -1.0277 1.4026 2.9975
H 0.8691 2.7521 3.3753
H -1.8410 -0.6394 1.8023

### C=Cc1ccc(Cl)cn1

conformer,shape,ΔE (kcal/mol)
1,C1-C2-C3-C4 180°,0.00
2,C1-C2-C3-C4 -2°,0.65

15
C=Cc1ccc(Cl)cn1 conformer 1, 0.00 kcal/mol
C -0.5038 2.1438 -1.8532
C 0.4363 1.5047 -1.1536
C 0.1688 0.3646 -0.2677
C 1.2191 -0.2448 0.4209
C 0.9603 -1.3204 1.2570
C -0.3521 -1.7459 1.3705
Cl -0.7661 -3.0773 2.3868
C -1.3482 -1.0886 0.6525
N -1.0994 -0.0595 -0.1473
H -1.5374 1.8363 -1.7929
H -0.2473 2.9755 -2.4919
H 1.4707 1.8180 -1.2212
H 2.2277 0.1238 0.2996
H 1.7482 -1.8155 1.8050
H -2.3767 -1.4147 0.7356

15
C=Cc1ccc(Cl)cn1 conformer 2, 0.65 kcal/mol
C 1.8702 -1.6226 -1.4010
C 1.3003 -0.4149 -1.4074
C 0.3119 0.0821 -0.4417
C -0.1934 -0.6947 0.6061
C -1.1255 -0.1504 1.4706
C -1.5229 1.1624 1.2575
Cl -2.6823 1.9099 2.2935
C -0.9800 1.8739 0.1970
N -0.0839 1.3491 -0.6365
H 1.6454 -2.3681 -0.6513
H 2.5880 -1.8931 -2.1605
H 1.5578 0.3037 -2.1741
H 0.1356 -1.7139 0.7422
H -1.5399 -0.7207 2.2885
H -1.2815 2.8971 0.0171

### C=Cc1ccc(N(C)C)nc1

conformer,shape,ΔE (kcal/mol)
1,C1-C2-C3-C4 5°; C5-C6-N7-C8 165°,0.00
2,C1-C2-C3-C4 -166°; C5-C6-N7-C8 15°,0.73

### C=Cc1ccc(O)cn1

conformer,shape,ΔE (kcal/mol)
1,C1-C2-C3-C4 180°; C5-C6-O7-H15 180°,0.00
2,C1-C2-C3-C4 -180°; C5-C6-O7-H15 0°,0.44
3,C1-C2-C3-C4 -1°; C5-C6-O7-H15 0°,1.07

16
C=Cc1ccc(O)cn1 conformer 1, 0.00 kcal/mol
C -1.9424 1.6426 -1.7336
C -1.8875 0.8451 -0.6645
C -0.6560 0.2316 -0.1510
C -0.6985 -0.5888 0.9788
C 0.4654 -1.1626 1.4629
C 1.6499 -0.8957 0.7939
O 2.8021 -1.4522 1.2577
C 1.6093 -0.0666 -0.3255
N 0.4948 0.4843 -0.7907
H -2.8806 2.0654 -2.0598
H -1.0466 1.8778 -2.2893
H -2.7921 0.6158 -0.1141
H -1.6433 -0.7713 1.4713
H 0.4698 -1.8008 2.3343
H 3.5308 -1.1829 0.6938
H 2.5249 0.1582 -0.8643

16
C=Cc1ccc(O)cn1 conformer 2, 0.44 kcal/mol
C 0.7025 0.5156 -2.9893
C 0.1133 -0.3349 -2.1458
C 0.0237 -0.1321 -0.6944
C -0.6114 -1.0781 0.1075
C -0.6915 -0.8786 1.4796
C -0.1287 0.2714 2.0066
O -0.1369 0.5871 3.3306
C 0.4893 1.1713 1.1359
N 0.5661 0.9816 -0.1727
H 1.1556 1.4253 -2.6236
H 0.7359 0.3091 -4.0484
H -0.3384 -1.2447 -2.5226
H -1.0387 -1.9638 -0.3411
H -1.1799 -1.6015 2.1207
H -0.5929 -0.1014 3.8188
H 0.9320 2.0736 1.5380

16
C=Cc1ccc(O)cn1 conformer 3, 1.07 kcal/mol
C 2.8294 -0.9579 -0.7068
C 1.7839 -0.3148 -1.2337
C 0.5159 -0.0124 -0.5578
C 0.2370 -0.3924 0.7565
C -0.9878 -0.0714 1.3168
C -1.9073 0.6251 0.5442
O -3.1418 0.9915 0.9842
C -1.5546 0.9705 -0.7568
N -0.3796 0.6626 -1.2965
H 3.7186 -1.1320 -1.2935
H 2.8340 -1.3255 0.3099
H 1.8247 0.0378 -2.2560
H 0.9677 -0.9357 1.3371
H -1.2248 -0.3582 2.3337
H -3.2559 0.6981 1.8905
H -2.2594 1.5148 -1.3716

### C=Cc1ccc(OC(C)=O)cn1

conformer,shape,ΔE (kcal/mol)
1,C1-C2-C3-C4 -178°; C5-C6-O7-C8 57°; C6-O7-C8-C9 -179°,0.00
2,C1-C2-C3-C4 5°; C5-C6-O7-C8 123°; C6-O7-C8-C9 -180°,1.00
3,C1-C2-C3-C4 5°; C5-C6-O7-C8 -113°; C6-O7-C8-C9 -177°,1.01
4,C1-C2-C3-C4 180°; C5-C6-O7-C8 95°; C6-O7-C8-C9 -1°,4.36
5,C1-C2-C3-C4 -8°; C5-C6-O7-C8 94°; C6-O7-C8-C9 0°,5.01